# Computed conformers of NCc1cc([N+](=O)[O-])on1 (isolated molecules, atoms numbered as in the SMILES, hydrogens last, machine-learned potential, ±0.1 kcal/mol)

conformer: shape | energy above the lowest (kcal/mol)
- 1: H11-N1-C2-C3 -71°; N1-C2-C3-C4 -46°; C4-C5-N6-O7 179° | 0.00
- 2: H11-N1-C2-C3 62°; N1-C2-C3-C4 -67°; C4-C5-N6-O7 1° | 0.79